Conformers of C[C@@H]1C=C[C@@H](C2CC2)C=C1 (computed, gas phase, atoms numbered as in the SMILES, hydrogens last, from a machine-learned potential, ±0.004 eV)

{"conformer": "1", "shape": "C4-C5-C6-C7 -83°", "energy_above_the_lowest_ev": 0.000}
{"conformer": "2", "shape": "C4-C5-C6-C7 -30°", "energy_above_the_lowest_ev": 0.053}